**Bond dissociation enthalpies, calculated (gas phase, 298.15 K, some bonds left out, from a machine-learned potential, ±0.02 eV)**

**CC(=O)OOCCl**

| bond | radicals formed | bond dissociation enthalpy (eV) |
| --- | --- | --- |
| C-O | C[C]=O + [O]OCCl | 3.493 |
| O-O | CC([O])=O + [O]CCl | 1.464 |
| C-O | CC(=O)O[O] + [CH2]Cl | 3.205 |
| C-H | [CH2]C(=O)OOCCl + [H] | 4.306 |

**CC(=O)OOCO**

| bond | radicals formed | bond dissociation enthalpy (eV) |
| --- | --- | --- |
| C-O | C[C]=O + [O]OCO | 3.470 |
| O-O | CC([O])=O + [O]CO | 1.566 |
| C-O | CC(=O)O[O] + [CH2]O | 3.489 |
| C-H | [CH2]C(=O)OOCO + [H] | 4.293 |
| O-H | CC(=O)OOC[O] + [H] | 4.672 |

**CC(=O)OOCOC(F)(F)F**

| bond | radicals formed | bond dissociation enthalpy (eV) |
| --- | --- | --- |
| C-O | C[C]=O + [O]OCOC(F)(F)F | 3.513 |
| O-O | CC([O])=O + [O]COC(F)(F)F | 1.478 |
| C-O | CC(=O)O[O] + [CH2]OC(F)(F)F | 3.397 |
| C-O | CC(=O)OOC[O] + F[C](F)F | 4.395 |
| C-F | CC(=O)OOCO[C](F)F + [F] | 5.528 |
| C-H | [CH2]C(=O)OOCOC(F)(F)F + [H] | 4.297 |

**CC(=O)OOCP(C)C**

| bond | radicals formed | bond dissociation enthalpy (eV) |
| --- | --- | --- |
| C-O | C[C]=O + CP(C)CO[O] | 3.394 |
| O-O | CC([O])=O + CP(C)C[O] | 1.287 |
| C-O | CC(=O)O[O] + [CH2]P(C)C | 3.052 |
| C-P | C[P]COOC(C)=O + [CH3] | 3.280 |
| C-H | [CH2]C(=O)OOCP(C)C + [H] | 4.285 |
| C-H | [CH2]P(C)COOC(C)=O + [H] | 4.268 |

**CC(=O)OOCc1ccc(C#N)cc1**

| bond | radicals formed | bond dissociation enthalpy (eV) |
| --- | --- | --- |
| C-O | C[C]=O + N#Cc1ccc(CO[O])cc1 | 3.436 |
| O-O | CC([O])=O + N#Cc1ccc(C[O])cc1 | 1.593 |
| C-O | CC(=O)O[O] + [CH2]c1ccc(C#N)cc1 | 2.718 |
| C-C | CC(=O)OOCc1cc[c]cc1 + [C]#N | 5.798 |
| C-H | [CH2]C(=O)OOCc1ccc(C#N)cc1 + [H] | 4.294 |
| C-H | CC(=O)OOCc1[c]cc(C#N)cc1 + [H] | 4.919 |
| C-H | CC(=O)OOCc1c[c]c(C#N)cc1 + [H] | 4.968 |

**CC(=O)OOCc1ccc(F)cc1**

| bond | radicals formed | bond dissociation enthalpy (eV) |
| --- | --- | --- |
| C-O | C[C]=O + [O]OCc1ccc(F)cc1 | 3.404 |
| O-O | CC([O])=O + [O]Cc1ccc(F)cc1 | 1.602 |
| C-O | CC(=O)O[O] + [CH2]c1ccc(F)cc1 | 2.768 |
| C-F | CC(=O)OOCc1cc[c]cc1 + [F] | 5.485 |
| C-H | [CH2]C(=O)OOCc1ccc(F)cc1 + [H] | 4.289 |
| C-H | CC(=O)OOCc1[c]cc(F)cc1 + [H] | 4.898 |
| C-H | CC(=O)OOCc1c[c]c(F)cc1 + [H] | 4.997 |

**CC(=O)OOCc1ccc([N+](=O)[O-])cc1**

| bond | radicals formed | bond dissociation enthalpy (eV) |
| --- | --- | --- |
| C-O | C[C]=O + [O]OCc1ccc([N+](=O)[O-])cc1 | 3.439 |
| O-O | CC([O])=O + [O]Cc1ccc([N+](=O)[O-])cc1 | 1.592 |
| C-O | CC(=O)O[O] + [CH2]c1ccc([N+](=O)[O-])cc1 | 2.716 |
| C-H | [CH2]C(=O)OOCc1ccc([N+](=O)[O-])cc1 + [H] | 4.294 |
| C-H | CC(=O)OOCc1[c]cc([N+](=O)[O-])cc1 + [H] | 4.921 |
| C-H | CC(=O)OOCc1c[c]c([N+](=O)[O-])cc1 + [H] | 5.014 |
| C-N | CC(=O)OOCc1cc[c]cc1 + O=[N+][O-] | 3.187 |